## Isomers (computed, isolated molecules, 298.15 K)

### C10H11NO3 (±1 kJ/mol)

isomer: relative enthalpy (kJ/mol)
O=C(O)CCO/C=C\c1ccncc1: 2.4
O=C(O)CCO/C=C/c1ccncc1: 0.0

### C3H3F (±0.9 kJ/mol)

FC1=CC1: 48.3
FC1C=C1: 0.0

### C7H12OS (±0.8 kJ/mol)

C=CCS/C=C\CCO: 4.4
C=CCS/C=C/CCO: 0.0

### C10H15NO (±2 kJ/mol)

CN(C)c1cccc(CCO)c1: 29.1
COc1cccc(CCCN)c1: 24.6
NCCCc1cccc(CO)c1: 0.0

### C14H16O3S (±3 kJ/mol)

C=C[C@H](S/C=C/c1ccc(OC)cc1)C(=O)OC: 6.3
C=C[C@H](S/C=C/C(=O)OC)c1ccc(OC)cc1: 0.0

### C8H11NO2 (±0.9 kJ/mol)

O=C(C[C@H]1CO1)/N=C\C1CC1: 3.5
O=C(C[C@H]1CO1)/N=C/C1CC1: 0.0